# Computed conformers (gas phase, atoms numbered as in the SMILES, hydrogens last, from a machine-learned potential, ±0.004 eV)

## C#CCCO[C@]1(P(C)C)CC[C@@H]([C@@H](O)c2cnncc2Br)C1

conformer	shape	relative energy (eV)
1	C2-C3-C4-O5 175°; C3-C4-O5-C6 164°; C4-O5-C6-P7 -75°; O5-C6-P7-C8 -76°; C11-C12-C13-O14 62°	0.000
2	C2-C3-C4-O5 -67°; C3-C4-O5-C6 148°; C4-O5-C6-P7 61°; O5-C6-P7-C8 72°; C11-C12-C13-O14 179°	0.018
3	C2-C3-C4-O5 -179°; C3-C4-O5-C6 -177°; C4-O5-C6-P7 -171°; O5-C6-P7-C8 57°; C11-C12-C13-O14 174°	0.056
4	C2-C3-C4-O5 -63°; C3-C4-O5-C6 160°; C4-O5-C6-P7 62°; O5-C6-P7-C8 169°; C11-C12-C13-O14 173°	0.058
5	C2-C3-C4-O5 178°; C3-C4-O5-C6 162°; C4-O5-C6-P7 179°; O5-C6-P7-C8 54°; C11-C12-C13-O14 178°	0.059

## C#CCCO[C@H]1C[C@H](NC)[C@H]2N[C@H](N)[C@H](C)[C@H]2O1

conformer	shape	relative energy (eV)
1	C2-C3-C4-O5 178°; C3-C4-O5-C6 80°; C4-O5-C6-C7 154°; C7-C8-N9-C10 76°; N12-C13-N14-H35 -62°; O5 on C6 axial; N9 on C8 equatorial; N12 on C11 equatorial; C15 on C17 axial	0.000
2	C2-C3-C4-O5 66°; C3-C4-O5-C6 -170°; C4-O5-C6-C7 177°; C7-C8-N9-C10 68°; N12-C13-N14-H35 -60°	0.028
3	C2-C3-C4-O5 176°; C3-C4-O5-C6 100°; C4-O5-C6-C7 175°; C7-C8-N9-C10 -50°; N12-C13-N14-H35 76°	0.033
4	C2-C3-C4-O5 67°; C3-C4-O5-C6 -166°; C4-O5-C6-C7 178°; C7-C8-N9-C10 -49°; N12-C13-N14-H35 76°	0.037
5	C2-C3-C4-O5 178°; C3-C4-O5-C6 98°; C4-O5-C6-C7 175°; C7-C8-N9-C10 -64°; N12-C13-N14-H35 171°	0.053